Computed vibrations (isolated molecules, harmonic):

Cc1ccc(N(C)c2ncsn2)cc1, C10H11N3S:

Frequencies (harmonic, cm-1): 32, 37, 53, 76, 135, 163, 177, 249, 278, 307, 329, 370, 410, 420, 496, 502, 551, 610, 650, 674, 725, 750, 778, 829, 839, 840, 855, 867, 881, 955, 978, 999, 1009, 1038, 1065, 1122, 1135, 1156, 1181, 1204, 1245, 1270, 1309, 1332, 1340, 1370, 1418, 1437, 1456, 1484, 1496, 1497, 1504, 1517, 1560, 1575, 1626, 1665, 3028, 3037, 3103, 3113, 3126, 3158, 3173, 3174, 3198, 3225, 3229
Zero-point energy: 5.355 eV
Entropy at 298.15 K (vibrations below 60 cm^-1 counted as 60): 475.8 J/(mol K)
Rotational constants (GHz): 1.705, 0.316, 0.279

N#CC[C@@H]1C=CCC1, C7H9N:

Frequencies (harmonic, cm-1): 85, 100, 152, 263, 336, 370, 438, 577, 709, 743, 773, 809, 860, 894, 931, 945, 964, 1001, 1027, 1082, 1088, 1134, 1180, 1221, 1244, 1287, 1318, 1327, 1347, 1371, 1402, 1477, 1488, 1507, 1666, 2296, 3049, 3050, 3060, 3066, 3088, 3105, 3112, 3188, 3212
Zero-point energy: 3.927 eV
Entropy at 298.15 K (vibrations below 60 cm^-1 counted as 60): 357.0 J/(mol K)
Rotational constants (GHz): 3.142, 1.838, 1.644

N#CC[C@@H]1CC[C@H]1c1ccc(Cl)cc1, C12H12ClN:

Frequencies (harmonic, cm-1): 31, 41, 57, 106, 134, 148, 199, 256, 281, 331, 367, 373, 393, 416, 481, 522, 547, 642, 664, 691, 726, 774, 790, 840, 843, 878, 898, 923, 947, 966, 978, 983, 1034, 1035, 1074, 1101, 1121, 1125, 1145, 1198, 1221, 1223, 1246, 1254, 1260, 1268, 1292, 1312, 1325, 1335, 1378, 1403, 1447, 1473, 1491, 1512, 1533, 1619, 1646, 2296, 3049, 3054, 3064, 3068, 3071, 3100, 3125, 3138, 3175, 3178, 3210, 3212
Zero-point energy: 5.706 eV
Entropy at 298.15 K (vibrations below 60 cm^-1 counted as 60): 473.1 J/(mol K)
Rotational constants (GHz): 1.425, 0.273, 0.250